## Acidities, computed (isolated molecules, 298.15 K, from a machine-learned potential, ±0.02 eV)

### C#CCC=S

ion formed	atom	deprotonation enthalpy (eV)
[C-]#CCC=S	C	16.088

### CC(=O)Oc1ccc(-c2ccccc2)s1

ion formed	atom	deprotonation enthalpy (eV)
[CH2-]C(=O)Oc1ccc(-c2ccccc2)s1	C	15.428